Enthalpies of homolysis (calculated, gas phase, 298.15 K, from a machine-learned potential, ±0.5 kcal/mol)

**NCN1CCOC(N)C1**

bond: radicals formed, enthalpy of homolysis (kcal/mol)
- N-H: [NH]C1CN(CN)CCO1 + hydrogen atom ([H]), 102.8
- N-H: [NH]CN1CCOC(N)C1 + hydrogen atom ([H]), 101.4
- C-H: NCN1C[CH]OC(N)C1 + hydrogen atom ([H]), 96.9
- C-H: NCN1CCO[C](N)C1 + hydrogen atom ([H]), 95.6
- C-H: N[CH]N1CCOC(N)C1 + hydrogen atom ([H]), 92.5
- C-H: NCN1[CH]COC(N)C1 + hydrogen atom ([H]), 92.5
- C-H: NCN1[CH]C(N)OCC1 + hydrogen atom ([H]), 92.2
- C-N: NCN1C[CH]OCC1 + amino radical ([NH2]), 91.1
- C-N: amino radical ([NH2]) + [CH2]N1CCOC(N)C1, 80.9
- C-N: [CH2]N + NC1C[N]CCO1, 76.8

**NCN1CCOC(O)C1**

- O-H: NCN1CCOC([O])C1 + hydrogen atom ([H]), 105.3
- N-H: [NH]CN1CCOC(O)C1 + hydrogen atom ([H]), 101.2
- C-O: NCN1C[CH]OCC1 + hydroxyl radical ([OH]), 100.4
- C-H: NCN1C[CH]OC(O)C1 + hydrogen atom ([H]), 96.8
- C-H: NCN1CCO[C](O)C1 + hydrogen atom ([H]), 95.7
- C-H: NCN1[CH]COC(O)C1 + hydrogen atom ([H]), 94.4
- C-H: NCN1[CH]C(O)OCC1 + hydrogen atom ([H]), 93.9
- C-H: N[CH]N1CCOC(O)C1 + hydrogen atom ([H]), 92.9
- C-N: amino radical ([NH2]) + [CH2]N1CCOC(O)C1, 82.1
- C-N: [CH2]N + OC1C[N]CCO1, 78.0